Calculated conformers of C[C@@](CCB(O)O)(c1cncc(O)c1)[C@@H](B(O)O)C(F)F (isolated molecules, atoms numbered as in the SMILES, hydrogens last, ±0.4 kJ/mol)

{"conformer": "1", "shape": "C1-C2-C3-C4 65°; C2-C3-C4-B5 177°; C3-C4-B5-O6 6°; C4-B5-O6-H29 2°; C4-B5-O7-H30 1°", "relative_energy_kj_per_mol": 0.00}
{"conformer": "2", "shape": "C1-C2-C3-C4 60°; C2-C3-C4-B5 73°; C3-C4-B5-O6 -117°; C4-B5-O6-H29 180°; C4-B5-O7-H30 -172°", "relative_energy_kj_per_mol": 0.34}
{"conformer": "3", "shape": "C1-C2-C3-C4 61°; C2-C3-C4-B5 -84°; C3-C4-B5-O6 147°; C4-B5-O6-H29 176°; C4-B5-O7-H30 -177°", "relative_energy_kj_per_mol": 5.61}
{"conformer": "4", "shape": "C1-C2-C3-C4 63°; C2-C3-C4-B5 174°; C3-C4-B5-O6 -2°; C4-B5-O6-H29 1°; C4-B5-O7-H30 0°", "relative_energy_kj_per_mol": 8.82}
{"conformer": "5", "shape": "C1-C2-C3-C4 60°; C2-C3-C4-B5 -179°; C3-C4-B5-O6 52°; C4-B5-O6-H29 -180°; C4-B5-O7-H30 1°", "relative_energy_kj_per_mol": 11.17}